# Geometry and vibrations of Cc1ncc(C(C)(C)CBr)c(OC(F)(F)F)n1, C10H12BrF3N2O (computed, isolated molecules, Å, at the energy minimum)

29
Cc1ncc(C(C)(C)CBr)c(OC(F)(F)F)n1 C10H12BrF3N2O
C 3.245 2.515 -0.481
C 2.003 1.686 -0.486
N 1.196 1.767 -1.536
C 0.107 0.988 -1.512
C -0.220 0.118 -0.481
C -1.461 -0.761 -0.497
C -1.060 -2.245 -0.471
C -2.294 -0.523 -1.757
C -2.340 -0.514 0.732
Br -2.847 1.354 0.945
C 0.720 0.149 0.558
O 0.471 -0.666 1.638
C 1.326 -0.681 2.703
F 1.424 0.494 3.297
F 0.805 -1.541 3.567
F 2.536 -1.104 2.378
N 1.797 0.891 0.575
H 3.518 2.778 0.536
H 4.066 1.942 -0.915
H 3.099 3.407 -1.082
H -0.540 1.076 -2.372
H -1.954 -2.869 -0.490
H -0.463 -2.482 -1.351
H -0.484 -2.495 0.417
H -2.643 0.505 -1.826
H -3.167 -1.175 -1.730
H -1.726 -0.766 -2.654
H -1.842 -0.785 1.655
H -3.272 -1.064 0.639

Vibrational wavenumbers, cm⁻¹: 9, 20, 39, 48, 76, 97, 108, 154, 181, 223, 229, 232, 272, 276, 332, 345, 348, 374, 394, 433, 446, 504, 512, 533, 545, 623, 652, 660, 678, 698, 744, 785, 799, 853, 912, 916, 952, 970, 981, 998, 1036, 1051, 1070, 1110, 1141, 1181, 1218, 1238, 1244, 1265, 1273, 1281, 1295, 1326, 1335, 1397, 1402, 1422, 1439, 1479, 1480, 1487, 1494, 1500, 1504, 1514, 1526, 1596, 1649, 3039, 3042, 3055, 3105, 3112, 3118, 3128, 3131, 3146, 3170, 3189, 3210
Zero-point energy: 570 kJ/mol
Entropy at 298.15 K (vibrations below 60 cm^-1 counted as 60): 556.7 J/(mol K)
Rotational constants (GHz): 0.432, 0.287, 0.236